# Geometry and vibrations (computed, isolated molecules, Å, at the energy minimum)

## F[C@]12NCNC[C@H]1CC[C@H]1CN(COc3ccccc3)CO[C@H]1N2, C17H25FN4O2

49
F[C@]12NCNC[C@H]1CC[C@H]1CN(COc3ccccc3)CO[C@H]1N2 C17H25FN4O2
H -1.09 -2.43 -0.32
H 0.95 1.28 6.68
H -2.71 -0.14 -4.73
C -2.22 -1.19 -6.55
C -1.37 -2.11 -7.15
C 0.16 -1.51 -2.39
H 2.11 -0.39 0.39
H 2.05 2.02 3.31
H 0.72 3.48 4.85
H 0.42 2.05 0.39
H -1.50 -2.37 -8.19
H -1.94 -0.91 -0.70
H -0.55 1.01 -1.54
F 0.10 2.93 2.46
N -0.93 0.83 2.51
C 1.47 0.63 4.83
H -1.66 0.85 0.57
C 1.78 0.08 2.43
C -1.01 -1.35 -0.30
C 0.23 2.65 5.35
C -0.34 -2.67 -6.41
H -0.30 3.04 6.21
C 1.37 1.17 3.40
H -3.02 -0.74 -7.12
C -0.06 1.72 3.18
C -1.03 -1.42 -4.47
H -1.17 1.28 4.79
C -0.16 -2.34 -5.06
H 1.20 0.76 -1.64
O -0.84 -0.96 1.03
H 0.75 -0.19 4.92
O -0.95 -1.02 -3.17
N 1.25 1.69 5.81
H 0.33 -3.38 -6.86
H 2.54 1.26 0.80
H 2.78 -0.25 2.70
H 1.09 -1.24 -2.90
H -1.88 1.13 2.69
H 2.46 0.21 4.98
C -2.06 -0.84 -5.22
H 1.12 -0.78 2.56
C 1.79 0.48 0.96
C 0.30 0.50 -1.07
C 0.45 0.97 0.38
H 0.64 -2.79 -4.51
N 0.14 -0.95 -1.10
C -0.78 0.47 1.12
N -0.72 2.10 4.40
H 0.08 -2.60 -2.31

Frequencies (harmonic, cm-1): 16, 24, 34, 41, 102, 109, 129, 146, 149, 180, 208, 225, 244, 267, 273, 302, 313, 327, 360, 378, 409, 412, 423, 438, 451, 470, 500, 516, 532, 561, 574, 598, 621, 631, 647, 676, 703, 718, 728, 765, 768, 779, 798, 831, 846, 862, 872, 898, 903, 933, 939, 952, 970, 978, 991, 997, 1001, 1008, 1017, 1036, 1047, 1059, 1080, 1085, 1104, 1107, 1112, 1118, 1130, 1147, 1152, 1164, 1171, 1188, 1194, 1209, 1225, 1227, 1244, 1251, 1268, 1269, 1276, 1290, 1314, 1327, 1331, 1338, 1351, 1360, 1361, 1367, 1382, 1387, 1389, 1401, 1405, 1410, 1416, 1424, 1439, 1452, 1485, 1490, 1491, 1496, 1500, 1507, 1513, 1522, 1525, 1528, 1535, 1547, 1635, 1653, 2937, 2959, 2971, 2983, 3018, 3031, 3037, 3052, 3071, 3074, 3075, 3076, 3082, 3092, 3107, 3108, 3126, 3184, 3190, 3203, 3211, 3219, 3531, 3544, 3566
Zero-point energy: 1115.1 kJ/mol
Entropy at 298.15 K (vibrations below 60 cm^-1 counted as 60): 603.8 J/(mol K)
Rotational constants (GHz): 0.966, 0.083, 0.081

## F[C@]12NCNC[C@H]1CC[C@@H]1CN(COc3ccccc3)CO[C@@H]1N2, C17H25FN4O2

49
F[C@]12NCNC[C@H]1CC[C@@H]1CN(COc3ccccc3)CO[C@@H]1N2 C17H25FN4O2
C -1.52 0.26 1.48
H 2.75 -4.54 -2.05
H 1.45 -2.84 -3.58
C 1.10 -3.86 -0.84
H -0.45 2.12 2.99
H 0.45 6.60 3.75
N -0.37 -2.90 -2.53
C -1.03 -1.36 -0.13
C 0.35 -0.75 -0.38
H 0.98 -4.38 0.11
H 0.94 2.46 1.92
H 2.27 -2.21 -1.57
C 0.30 0.71 0.04
C -0.83 4.37 1.55
C -0.11 6.23 2.91
C -0.82 7.11 2.11
C 0.57 -3.48 -3.51
H 1.10 -1.97 1.24
C -0.10 2.13 1.95
H 1.70 -5.84 -1.53
H 0.52 -0.77 -1.46
H -0.33 1.28 -0.66
H 2.94 -3.04 -0.19
H -1.99 -3.16 -0.15
C 2.00 -2.65 -0.61
H -0.82 8.17 2.32
H -1.32 -2.88 -2.87
H -1.75 -0.87 -0.80
C -1.56 5.26 0.75
C 1.46 -1.55 0.30
H 2.28 -0.87 0.55
N -1.06 -2.79 -0.23
H -1.90 0.36 2.50
H 0.24 -5.43 -3.15
N 1.03 -4.81 -3.19
N -0.20 0.83 1.40
C 1.71 -4.82 -1.89
H 1.30 1.14 -0.00
H 0.45 4.20 3.28
O -0.90 3.06 1.20
H 0.08 -3.48 -4.49
H -2.22 0.75 0.78
H -2.11 7.29 0.40
F -1.02 -4.75 -1.27
C -0.33 -3.50 -1.24
O -1.46 -1.12 1.21
C -0.11 4.86 2.64
H -2.11 4.86 -0.09
C -1.55 6.61 1.03

Frequencies (harmonic, cm-1): 19, 28, 36, 64, 83, 107, 124, 134, 153, 183, 227, 240, 245, 260, 292, 298, 313, 320, 324, 366, 401, 406, 421, 429, 453, 462, 502, 509, 516, 538, 551, 574, 601, 621, 655, 696, 703, 733, 742, 760, 765, 778, 815, 831, 837, 863, 873, 896, 898, 905, 929, 940, 972, 977, 988, 996, 997, 1004, 1017, 1025, 1047, 1053, 1058, 1074, 1090, 1104, 1105, 1111, 1133, 1142, 1161, 1168, 1170, 1187, 1195, 1217, 1223, 1231, 1244, 1258, 1270, 1272, 1285, 1297, 1318, 1324, 1326, 1341, 1353, 1359, 1361, 1364, 1373, 1378, 1390, 1399, 1401, 1403, 1414, 1417, 1429, 1443, 1479, 1488, 1491, 1493, 1501, 1506, 1512, 1514, 1517, 1520, 1525, 1535, 1635, 1653, 2917, 2938, 2969, 3017, 3020, 3036, 3037, 3046, 3059, 3063, 3073, 3077, 3078, 3093, 3109, 3111, 3115, 3183, 3190, 3202, 3210, 3219, 3538, 3552, 3584
Zero-point energy: 1113.1 kJ/mol
Entropy at 298.15 K (vibrations below 60 cm^-1 counted as 60): 607.6 J/(mol K)
Rotational constants (GHz): 0.796, 0.084, 0.083

## Nc1ccc([C@H]2C(=O)OC[C@H]2CC(=O)O)cc1, C12H13NO4

30
Nc1ccc([C@H]2C(=O)OC[C@H]2CC(=O)O)cc1 C12H13NO4
C 0.10 -1.72 -2.00
H 2.33 3.50 0.76
H -0.73 -2.26 -0.11
C -0.76 -0.13 -0.38
O 0.21 2.93 1.37
H -1.88 1.15 0.91
H 0.88 -0.27 -4.82
C -0.47 0.90 -1.28
H 0.87 -1.89 -4.45
O -1.63 -1.66 2.39
H 0.32 1.44 -3.20
C -0.29 -1.19 2.59
C 1.11 0.72 1.73
H 1.81 0.59 2.57
H -0.06 -1.29 3.65
H -0.67 0.89 2.90
C -0.48 -1.44 -0.77
H 0.30 -2.74 -2.27
H -0.69 1.92 -1.02
H 1.52 0.15 0.90
O 2.38 2.56 0.98
N 1.03 -0.96 -4.10
H 0.39 -1.82 2.02
O -3.39 -1.09 1.13
C -0.28 0.25 2.11
C -1.32 0.21 0.98
C 0.11 0.63 -2.52
C -2.27 -0.88 1.47
C 0.40 -0.69 -2.89
C 1.15 2.18 1.35

Frequencies (harmonic, cm-1): 31, 44, 62, 73, 88, 120, 144, 181, 219, 236, 283, 310, 333, 368, 394, 419, 433, 492, 512, 521, 579, 614, 630, 648, 660, 672, 688, 703, 744, 816, 833, 836, 859, 891, 901, 916, 941, 961, 978, 1034, 1058, 1080, 1092, 1095, 1141, 1148, 1179, 1181, 1207, 1221, 1228, 1240, 1269, 1295, 1301, 1310, 1345, 1354, 1367, 1379, 1411, 1444, 1460, 1474, 1530, 1560, 1631, 1658, 1676, 1813, 1852, 3043, 3048, 3066, 3094, 3123, 3126, 3164, 3171, 3182, 3188, 3569, 3672, 3772
Zero-point energy: 630.3 kJ/mol
Entropy at 298.15 K (vibrations below 60 cm^-1 counted as 60): 517.9 J/(mol K)
Rotational constants (GHz): 0.539, 0.423, 0.282

## O=C(O)/C=C/C=C/O, C5H6O3

14
O=C(O)/C=C/C=C/O C5H6O3
O -2.96 1.71 0.78
O 3.35 -1.56 -0.29
O -2.72 0.46 -1.07
H 1.66 -0.01 1.11
H -3.83 1.81 0.37
C 1.29 -0.42 0.18
H -0.63 1.12 1.41
C 2.08 -1.21 -0.57
H 1.75 -1.64 -1.50
C -2.26 0.90 -0.05
C -0.90 0.66 0.47
H 3.62 -1.17 0.55
C -0.05 -0.12 -0.23
H -0.41 -0.54 -1.16

Frequencies (harmonic, cm-1): 73, 100, 125, 212, 260, 342, 344, 479, 487, 575, 600, 668, 744, 840, 882, 955, 957, 1023, 1122, 1151, 1200, 1220, 1294, 1317, 1343, 1381, 1424, 1675, 1698, 1793, 3152, 3164, 3202, 3210, 3778, 3817
Zero-point energy: 278.8 kJ/mol
Entropy at 298.15 K (vibrations below 60 cm^-1 counted as 60): 374.0 J/(mol K)
Rotational constants (GHz): 9.276, 0.695, 0.646

## C1CNC[C@H]2CC[C@H](CC3CCOCC3)C[C@H]2C1, C16H29NO

47
C1CNC[C@H]2CC[C@H](CC3CCOCC3)C[C@H]2C1 C16H29NO
H 0.18 2.44 1.61
C -1.16 0.11 1.97
H -1.38 2.56 0.81
C -2.12 -2.00 0.92
H -1.36 -3.80 3.52
H 2.31 2.37 0.12
N 1.55 2.42 -3.18
H 0.39 3.76 -0.47
H -0.30 2.45 -1.41
H -3.07 -1.48 0.82
O -3.07 -3.71 2.37
H 1.52 0.31 1.42
H -2.89 -3.51 4.37
H -1.57 -1.88 -0.02
C -0.47 0.61 0.70
C 1.09 -0.11 -1.99
C -2.31 -3.25 3.48
H 0.90 -1.06 0.51
C -0.38 2.13 0.72
C 1.69 2.07 -0.73
H -1.07 0.32 -0.17
H -3.01 -1.23 3.43
H -1.43 -4.03 1.17
H 1.90 -0.84 -3.86
C 0.30 2.67 -0.53
H 3.07 -0.11 -2.81
C -2.38 -3.48 1.16
C 0.94 0.03 0.54
C 2.05 -0.01 -3.18
H 3.37 2.25 -2.10
H -2.15 0.57 2.03
H -0.35 -1.88 2.11
H 2.70 0.18 -0.65
C 2.35 2.65 -1.99
H 1.53 3.25 -3.76
H -1.46 -1.44 4.25
C -2.05 -1.76 3.39
C -1.34 -1.40 2.09
C 1.66 0.53 -0.72
H 2.87 1.44 -4.53
C 1.93 1.28 -4.00
H 2.45 3.73 -1.84
H 0.92 -1.17 -1.78
H -3.01 -3.90 0.37
H 1.15 1.16 -4.75
H 0.12 0.32 -2.25
H -0.59 0.46 2.84

Frequencies (harmonic, cm-1): 32, 38, 61, 99, 121, 129, 158, 199, 234, 244, 254, 268, 296, 311, 326, 344, 356, 384, 422, 436, 469, 476, 502, 514, 537, 612, 631, 659, 726, 781, 797, 817, 825, 837, 848, 867, 888, 890, 915, 925, 938, 954, 981, 995, 1002, 1010, 1022, 1037, 1046, 1069, 1071, 1091, 1103, 1108, 1118, 1126, 1138, 1149, 1166, 1173, 1194, 1200, 1208, 1227, 1232, 1245, 1260, 1271, 1276, 1293, 1295, 1299, 1310, 1313, 1326, 1331, 1334, 1343, 1352, 1359, 1366, 1376, 1384, 1386, 1391, 1393, 1397, 1403, 1410, 1412, 1416, 1424, 1425, 1473, 1479, 1483, 1483, 1488, 1489, 1498, 1502, 1503, 1505, 1507, 1511, 1522, 2950, 2966, 2968, 2972, 2982, 2990, 2993, 2998, 3000, 3003, 3014, 3022, 3022, 3025, 3027, 3034, 3040, 3051, 3055, 3058, 3060, 3073, 3076, 3077, 3080, 3086, 3103, 3105, 3566
Zero-point energy: 1149.7 kJ/mol
Entropy at 298.15 K (vibrations below 60 cm^-1 counted as 60): 539.7 J/(mol K)
Rotational constants (GHz): 0.946, 0.180, 0.162